# Computed isomers of C8H15Br (isolated molecules, 298.15 K, from a machine-learned potential, ±0.8 kJ/mol)

{"isomer": "CC(C)(C)C/C=C/CBr", "delta_h_relative_to_the_lowest_isomer_listed_kj_per_mol": 0.0}
{"isomer": "CC(C)(C)C/C=C\\CBr", "delta_h_relative_to_the_lowest_isomer_listed_kj_per_mol": 4.6}